**Computed electron affinities of radicals (isolated molecules, 298.15 K, from a machine-learned potential, ±0.6 kcal/mol)**

{"radical": "[O]C(=O)c1cnoc1C(=O)Nc1ccno1", "anion": "O=C([O-])c1cnoc1C(=O)Nc1ccno1", "electron_affinity_kcal_per_mol": 118.3}
{"radical": "O=C(O)c1cnoc1C(=O)[N]c1ccno1", "anion": "O=C(O)c1cnoc1C(=O)[N-]c1ccno1", "electron_affinity_kcal_per_mol": 102.0}
{"radical": "COC(=O)[C](N)Cc1ccc(Cl)cc1", "anion": "COC(=O)[C-](N)Cc1ccc(Cl)cc1", "electron_affinity_kcal_per_mol": 29.3}
{"radical": "COC(=O)C([NH])Cc1ccc(Cl)cc1", "anion": "COC(=O)C([NH-])Cc1ccc(Cl)cc1", "electron_affinity_kcal_per_mol": 36.0}
{"radical": "[CH2]C(=O)OCN(C)[N+](=O)[O-]", "anion": "[CH2-]C(=O)OCN(C)[N+](=O)[O-]", "electron_affinity_kcal_per_mol": 55.4}
{"radical": "[C]#Cc1cc(N(C)C)cc(F)n1", "anion": "[C-]#Cc1cc(N(C)C)cc(F)n1", "electron_affinity_kcal_per_mol": 78.0}
{"radical": "C=CC([N]C(C)=O)OC=CC(F)F", "anion": "C=CC([N-]C(C)=O)OC=CC(F)F", "electron_affinity_kcal_per_mol": 81.6}
{"radical": "[CH2]C(=O)NC(C=C)OC=CC(F)F", "anion": "C=CC(NC([CH2-])=O)OC=CC(F)F", "electron_affinity_kcal_per_mol": 52.8}
{"radical": "[CH2]C(=O)CC=C(C)c1ccc(F)cc1", "anion": "[CH2-]C(=O)CC=C(C)c1ccc(F)cc1", "electron_affinity_kcal_per_mol": 51.2}
{"radical": "CC(=O)[CH]C=C(C)c1ccc(F)cc1", "anion": "CC(=O)[CH-]C=C(C)c1ccc(F)cc1", "electron_affinity_kcal_per_mol": 47.1}